## Enthalpies of isomers, computed (isolated molecules, 298.15 K)

### C17H26BrN3O2S (±0.3 kcal/mol)

| isomer | relative enthalpy (kcal/mol) |
| --- | --- |
| CC(C)(CBr)c1cscc1NC(=O)N[C@@H]1CC[C@@H]2NCOC[C@H]2C1 | 0.6 |
| CC(C)(CBr)c1cscc1NC(=O)N[C@@H]1CC[C@H]2NCOC[C@H]2C1 | 9.0 |
| CC(C)(CBr)c1cscc1NC(=O)N[C@@H]1CC[C@H]2NCOC[C@@H]2C1 | 0.0 |
| CC(C)(CBr)c1cscc1NC(=O)N[C@@H]1CC[C@@H]2NCOC[C@@H]2C1 | 11.0 |

### C7H12O3 (±0.2 kcal/mol)

| isomer | relative enthalpy (kcal/mol) |
| --- | --- |
| COC/C=C/CCC(=O)O | 0.0 |
| COC/C=C\CCC(=O)O | 0.8 |

### C12H24N2O2S (±0.7 kcal/mol)

| isomer | relative enthalpy (kcal/mol) |
| --- | --- |
| CN(C)[C@@H]1CC[C@@H](S(N)(=O)=O)[C@@H]2CCCC[C@H]21 | 0.0 |
| CN[C@@]12C[C@H](CS(C)(=O)=O)CC[C@H]1CCCN2 | 4.0 |

### C10H18BN3O3S2 (±0.3 kcal/mol)

| isomer | relative enthalpy (kcal/mol) |
| --- | --- |
| CS[C@@H]1CSCC[C@@H]1NCc1cn(B(O)O)c(O)n1 | 0.0 |
| CS[C@@H]1CSCC[C@H]1NCc1cn(B(O)O)c(O)n1 | 0.4 |

### C4H11N2P (±0.3 kcal/mol)

| isomer | relative enthalpy (kcal/mol) |
| --- | --- |
| CP(C)CC(=N)N | 0.0 |
| CP(C)[N@@]1C[C@@H]1N | 25.8 |
| C/N=N/CP(C)C | 36.1 |
| CP(C)C(=N)CN | 16.1 |

### C7H9N3O (±0.2 kcal/mol)

| isomer | relative enthalpy (kcal/mol) |
| --- | --- |
| C[C@@H](/C=N/O)c1cccnn1 | 0.0 |
| C[C@@H](/C=N\O)c1cccnn1 | 0.3 |